Conformers, computed (isolated molecules, atoms numbered as in the SMILES, hydrogens last, ±0.1 kcal/mol)

CS(=O)(=O)Cc1nc[nH]c1/C=N\O:

conformer: shape | ΔE (kcal/mol)
1: C1-S2-C5-C6 56°; S2-C5-C6-N7 -99°; N9-C10-C11-N12 -5°; C11-N12-O13-H22 180°; hydrogen bond N9-H···O13 2.06 Å | 0.00
2: C1-S2-C5-C6 -59°; S2-C5-C6-N7 98°; N9-C10-C11-N12 5°; C11-N12-O13-H22 -180°; hydrogen bond N9-H···O13 2.06 Å | 0.00
3: C1-S2-C5-C6 -171°; S2-C5-C6-N7 107°; N9-C10-C11-N12 4°; C11-N12-O13-H22 -179°; hydrogen bond N9-H···O13 2.05 Å | 2.82

O=[N+]([O-])c1ccc(CSCS)cc1:

1: O1-N2-C4-C5 180°; C6-C7-C8-S9 71°; C7-C8-S9-C10 60°; C8-S9-C10-S11 61°; S9-C10-S11-H20 56° | 0.00
2: O1-N2-C4-C5 -1°; C6-C7-C8-S9 -110°; C7-C8-S9-C10 59°; C8-S9-C10-S11 68°; S9-C10-S11-H20 -162° | 1.22
3: O1-N2-C4-C5 180°; C6-C7-C8-S9 86°; C7-C8-S9-C10 176°; C8-S9-C10-S11 -64°; S9-C10-S11-H20 -58° | 1.95
4: O1-N2-C4-C5 -180°; C6-C7-C8-S9 68°; C7-C8-S9-C10 63°; C8-S9-C10-S11 177°; S9-C10-S11-H20 -64° | 2.52
5: O1-N2-C4-C5 179°; C6-C7-C8-S9 -66°; C7-C8-S9-C10 -61°; C8-S9-C10-S11 95°; S9-C10-S11-H20 -67° | 2.70

COCCC[C@@H](Br)C(C)(C)C:

1: C1-O2-C3-C4 179°; O2-C3-C4-C5 51°; C3-C4-C5-C6 53°; C4-C5-C6-Br7 62°; C5-C6-C8-C9 63° | 0.00
2: C1-O2-C3-C4 180°; O2-C3-C4-C5 -60°; C3-C4-C5-C6 179°; C4-C5-C6-Br7 68°; C5-C6-C8-C9 -179° | 0.23
3: C1-O2-C3-C4 70°; O2-C3-C4-C5 46°; C3-C4-C5-C6 52°; C4-C5-C6-Br7 61°; C5-C6-C8-C9 179° | 1.00
4: C1-O2-C3-C4 -180°; O2-C3-C4-C5 -177°; C3-C4-C5-C6 179°; C4-C5-C6-Br7 70°; C5-C6-C8-C9 -56° | 1.34
5: C1-O2-C3-C4 -71°; O2-C3-C4-C5 -56°; C3-C4-C5-C6 178°; C4-C5-C6-Br7 67°; C5-C6-C8-C9 64° | 1.48

N#C/C=C/C=C/C=C/CF:

1: C3-C4-C5-C6 -180°; C5-C6-C7-C8 180°; C7-C8-C9-F10 0° | 0.00
2: C3-C4-C5-C6 180°; C5-C6-C7-C8 29°; C7-C8-C9-F10 1° | 3.17
3: C3-C4-C5-C6 28°; C5-C6-C7-C8 32°; C7-C8-C9-F10 1° | 6.36
4: C3-C4-C5-C6 -27°; C5-C6-C7-C8 29°; C7-C8-C9-F10 -122° | 6.78

N#C/C=C/C=C/C=C\CF:

1: C3-C4-C5-C6 180°; C5-C6-C7-C8 180°; C7-C8-C9-F10 0° | 0.00
2: C3-C4-C5-C6 -179°; C5-C6-C7-C8 35°; C7-C8-C9-F10 145° | 2.15
3: C3-C4-C5-C6 -27°; C5-C6-C7-C8 178°; C7-C8-C9-F10 129° | 3.01
4: C3-C4-C5-C6 179°; C5-C6-C7-C8 37°; C7-C8-C9-F10 23° | 5.03
5: C3-C4-C5-C6 -25°; C5-C6-C7-C8 37°; C7-C8-C9-F10 143° | 5.72

N#C/C=C/C=C\C=C/CF:

1: C3-C4-C5-C6 180°; C5-C6-C7-C8 177°; C7-C8-C9-F10 132° | 0.00
2: C3-C4-C5-C6 -174°; C5-C6-C7-C8 51°; C7-C8-C9-F10 133° | 1.57
3: C3-C4-C5-C6 37°; C5-C6-C7-C8 -169°; C7-C8-C9-F10 -127° | 3.16
4: C3-C4-C5-C6 -175°; C5-C6-C7-C8 54°; C7-C8-C9-F10 17° | 3.92